**Conformers (computed, isolated molecules, atoms numbered as in the SMILES, hydrogens last, ±0.1 kcal/mol)**

**C=C(/C=C\[C@H]1CO1)[N+](=O)[O-]**

| conformer | shape | relative energy (kcal/mol) |
| --- | --- | --- |
| 1 | C1-C2-C3-C4 -40°; C3-C4-C5-C6 139°; C1-C2-N8-O9 -179° | 0.00 |
| 2 | C1-C2-C3-C4 43°; C3-C4-C5-C6 176°; C1-C2-N8-O9 0° | 0.26 |
| 3 | C1-C2-C3-C4 35°; C3-C4-C5-C6 60°; C1-C2-N8-O9 3° | 1.78 |
| 4 | C1-C2-C3-C4 -37°; C3-C4-C5-C6 -93°; C1-C2-N8-O9 177° | 1.94 |
| 5 | C1-C2-C3-C4 -154°; C3-C4-C5-C6 57°; C1-C2-N8-O9 42° | 2.49 |

**NCn1cncc1/N=C/c1ccccc1**

| conformer | shape | relative energy (kcal/mol) |
| --- | --- | --- |
| 1 | H16-N1-C2-N3 -58°; N1-C2-N3-C4 107°; C6-C7-N8-C9 13°; N8-C9-C10-C11 -1° | 0.00 |
| 2 | H16-N1-C2-N3 -63°; N1-C2-N3-C4 -109°; C6-C7-N8-C9 13°; N8-C9-C10-C11 4° | 0.07 |

**NCn1cncc1/N=C\c1ccccc1**

| conformer | shape | relative energy (kcal/mol) |
| --- | --- | --- |
| 1 | H16-N1-C2-N3 -60°; N1-C2-N3-C4 -106°; C6-C7-N8-C9 -28°; N8-C9-C10-C11 143° | 0.00 |
| 2 | H16-N1-C2-N3 -63°; N1-C2-N3-C4 -109°; C6-C7-N8-C9 19°; N8-C9-C10-C11 47° | 0.31 |

**COC(=O)[C@]1(NN)CCC[C@H](N)C1**

| conformer | shape | relative energy (kcal/mol) |
| --- | --- | --- |
| 1 | C1-O2-C3-O4 1°; O2-C3-C5-N6 -29°; C3-C5-N6-N7 -55°; C5-N6-N7-H18 -151°; C10-C11-N12-H27 -64°; C3 on C5 equatorial; N6 on C5 axial; N12 on C11 equatorial | 0.00 |
| 2 | C1-O2-C3-O4 1°; O2-C3-C5-N6 -32°; C3-C5-N6-N7 -56°; C5-N6-N7-H18 37°; C10-C11-N12-H27 -63°; C3 on C5 equatorial; N6 on C5 axial; N12 on C11 equatorial | 0.75 |
| 3 | C1-O2-C3-O4 1°; O2-C3-C5-N6 -47°; C3-C5-N6-N7 -48°; C5-N6-N7-H18 96°; C10-C11-N12-H27 -177°; C3 on C5 axial; N6 on C5 equatorial; N12 on C11 axial | 1.87 |
| 4 | C1-O2-C3-O4 1°; O2-C3-C5-N6 -65°; C3-C5-N6-N7 -55°; C5-N6-N7-H18 -85°; C10-C11-N12-H27 -170°; C3 on C5 axial; N6 on C5 equatorial; N12 on C11 axial | 1.98 |
| 5 | C1-O2-C3-O4 0°; O2-C3-C5-N6 -163°; C3-C5-N6-N7 56°; C5-N6-N7-H18 156°; C10-C11-N12-H27 173° | 3.88 |

**COC(=O)[C@]1(NN)CCC[C@@H](N)C1**

| conformer | shape | relative energy (kcal/mol) |
| --- | --- | --- |
| 1 | C1-O2-C3-O4 0°; O2-C3-C5-N6 -83°; C3-C5-N6-N7 -57°; C5-N6-N7-H18 -88°; C10-C11-N12-H27 -177°; C3 on C5 axial; N6 on C5 equatorial; N12 on C11 equatorial | 0.00 |
| 2 | C1-O2-C3-O4 0°; O2-C3-C5-N6 -142°; C3-C5-N6-N7 53°; C5-N6-N7-H18 -91°; C10-C11-N12-H27 66°; C3 on C5 axial; N6 on C5 equatorial; N12 on C11 equatorial | 0.17 |
| 3 | C1-O2-C3-O4 -1°; O2-C3-C5-N6 41°; C3-C5-N6-N7 50°; C5-N6-N7-H18 -95°; C10-C11-N12-H27 -179°; C3 on C5 axial; N6 on C5 equatorial; N12 on C11 equatorial | 0.52 |
| 4 | C1-O2-C3-O4 0°; O2-C3-C5-N6 84°; C3-C5-N6-N7 -64°; C5-N6-N7-H18 -88°; C10-C11-N12-H27 66°; C3 on C5 axial; N6 on C5 equatorial; N12 on C11 equatorial | 1.05 |
| 5 | C1-O2-C3-O4 0°; O2-C3-C5-N6 115°; C3-C5-N6-N7 172°; C5-N6-N7-H18 -94°; C10-C11-N12-H27 -177°; C3 on C5 axial; N6 on C5 equatorial; N12 on C11 equatorial | 2.51 |

**Nc1nc(S(=O)(=O)N[C@H]2[C@H]3CCC[C@H]3C[C@@H]3CC[C@@H]32)cs1**

| conformer | shape | relative energy (kcal/mol) |
| --- | --- | --- |
| 1 | H22-N1-C2-N3 -16°; N3-C4-S5-O6 171°; C4-S5-N8-C9 60°; S5-N8-C9-C10 87° | 0.00 |
| 2 | H22-N1-C2-N3 152°; N3-C4-S5-O6 58°; C4-S5-N8-C9 -69°; S5-N8-C9-C10 85° | 0.08 |
| 3 | H22-N1-C2-N3 19°; N3-C4-S5-O6 -50°; C4-S5-N8-C9 -71°; S5-N8-C9-C10 108°; N8 on C9 equatorial; C11 on C10 axial; C13 on C14 equatorial; C17 on C16 axial; C18 on C19 axial | 1.40 |
| 4 | H22-N1-C2-N3 17°; N3-C4-S5-O6 55°; C4-S5-N8-C9 92°; S5-N8-C9-C10 87° | 1.66 |
| 5 | H22-N1-C2-N3 -151°; N3-C4-S5-O6 -51°; C4-S5-N8-C9 -71°; S5-N8-C9-C10 110°; N8 on C9 equatorial; C11 on C10 axial; C13 on C14 equatorial; C17 on C16 axial; C18 on C19 axial | 1.79 |